## Bonds broken and formed, computed (isolated molecules, 298.15 K, bond dissociation enthalpies in kcal/mol, ±0.6 kcal/mol)

COC(=O)c1cccc(NCC(=O)O)c1 + N (ammonia) -> NC(=O)c1cccc(NCC(=O)O)c1 + CO (methanol): ΔH 4.8 kcal/mol
  broken: C-O in COC(=O)c1cccc(NCC(=O)O)c1 100.4, N-H in N (ammonia) 107.2
  formed: C-N in NC(=O)c1cccc(NCC(=O)O)c1 98.1, O-H in CO (methanol) 104.7